Conformers, calculated (isolated molecules, atoms numbered as in the SMILES, hydrogens last, machine-learned potential, ±0.1 kcal/mol):

**CN(/C=C\CC(=O)O)CCCO**

| conformer | shape | ΔE (kcal/mol) |
| --- | --- | --- |
| 1 | C1-N2-C3-C4 -80°; C3-C4-C5-C6 -64°; C4-C5-C6-O7 -124°; C5-C6-O8-H20 -10°; C1-N2-C9-C10 -179° | 0.00 |
| 2 | C1-N2-C3-C4 -72°; C3-C4-C5-C6 -149°; C4-C5-C6-O7 -6°; C5-C6-O8-H20 179°; C1-N2-C9-C10 71° | 0.47 |
| 3 | C1-N2-C3-C4 150°; C3-C4-C5-C6 -71°; C4-C5-C6-O7 -122°; C5-C6-O8-H20 -4°; C1-N2-C9-C10 -75° | 1.55 |
| 4 | C1-N2-C3-C4 -151°; C3-C4-C5-C6 71°; C4-C5-C6-O7 122°; C5-C6-O8-H20 5°; C1-N2-C9-C10 78° | 1.83 |
| 5 | C1-N2-C3-C4 -145°; C3-C4-C5-C6 72°; C4-C5-C6-O7 120°; C5-C6-O8-H20 4°; C1-N2-C9-C10 66° | 2.80 |

**C/C(=N/O)[C@H]1CC[C@H](CO)[C@H](F)c2nsnc21**

| conformer | shape | ΔE (kcal/mol) |
| --- | --- | --- |
| 1 | C2-N3-O4-H21 179°; C1-C2-C5-C6 -45°; C7-C8-C9-O10 174°; C8-C9-O10-H30 173° | 0.00 |
| 2 | C2-N3-O4-H21 180°; C1-C2-C5-C6 -43°; C7-C8-C9-O10 -54°; C8-C9-O10-H30 -52° | 0.48 |
| 3 | C2-N3-O4-H21 180°; C1-C2-C5-C6 -43°; C7-C8-C9-O10 63°; C8-C9-O10-H30 -176° | 0.56 |
| 4 | C2-N3-O4-H21 179°; C1-C2-C5-C6 -44°; C7-C8-C9-O10 62°; C8-C9-O10-H30 -86° | 1.17 |

**C/C(=N/O)[C@H]1CC[C@H](CO)[C@@H](F)c2nsnc21**

| conformer | shape | ΔE (kcal/mol) |
| --- | --- | --- |
| 1 | C2-N3-O4-H21 178°; C1-C2-C5-C6 -95°; C7-C8-C9-O10 168°; C8-C9-O10-H30 172° | 0.00 |
| 2 | C2-N3-O4-H21 177°; C1-C2-C5-C6 -96°; C7-C8-C9-O10 -62°; C8-C9-O10-H30 -74° | 0.16 |
| 3 | C2-N3-O4-H21 177°; C1-C2-C5-C6 -95°; C7-C8-C9-O10 171°; C8-C9-O10-H30 -69° | 0.37 |
| 4 | C2-N3-O4-H21 178°; C1-C2-C5-C6 -94°; C7-C8-C9-O10 56°; C8-C9-O10-H30 -177° | 1.01 |
| 5 | C2-N3-O4-H21 176°; C1-C2-C5-C6 -110°; C7-C8-C9-O10 169°; C8-C9-O10-H30 -68° | 1.23 |

**C/C(=N/O)[C@H]1CC[C@@H](CO)[C@H](F)c2nsnc21**

| conformer | shape | ΔE (kcal/mol) |
| --- | --- | --- |
| 1 | C2-N3-O4-H21 177°; C1-C2-C5-C6 -107°; C7-C8-C9-O10 61°; C8-C9-O10-H30 167° | 0.00 |
| 2 | C2-N3-O4-H21 178°; C1-C2-C5-C6 -55°; C7-C8-C9-O10 69°; C8-C9-O10-H30 83° | 0.10 |
| 3 | C2-N3-O4-H21 -177°; C1-C2-C5-C6 124°; C7-C8-C9-O10 -169°; C8-C9-O10-H30 -170° | 0.31 |
| 4 | C2-N3-O4-H21 180°; C1-C2-C5-C6 -42°; C7-C8-C9-O10 56°; C8-C9-O10-H30 173° | 0.36 |
| 5 | C2-N3-O4-H21 176°; C1-C2-C5-C6 -108°; C7-C8-C9-O10 -59°; C8-C9-O10-H30 -168° | 0.91 |

**C=C[C@H](CCO)C[C@H](C=C)C(F)(F)F**

| conformer | shape | ΔE (kcal/mol) |
| --- | --- | --- |
| 1 | C1-C2-C3-C4 -115°; C2-C3-C4-C5 179°; C3-C4-C5-O6 -54°; C4-C5-O6-H23 -176°; C2-C3-C7-C8 -61° | 0.00 |
| 2 | C1-C2-C3-C4 -119°; C2-C3-C4-C5 168°; C3-C4-C5-O6 -180°; C4-C5-O6-H23 59°; C2-C3-C7-C8 -64° | 1.07 |
| 3 | C1-C2-C3-C4 -115°; C2-C3-C4-C5 64°; C3-C4-C5-O6 61°; C4-C5-O6-H23 -179°; C2-C3-C7-C8 -59° | 1.54 |
| 4 | C1-C2-C3-C4 -113°; C2-C3-C4-C5 176°; C3-C4-C5-O6 -56°; C4-C5-O6-H23 180°; C2-C3-C7-C8 -56° | 2.37 |
| 5 | C1-C2-C3-C4 16°; C2-C3-C4-C5 167°; C3-C4-C5-O6 -174°; C4-C5-O6-H23 -66°; C2-C3-C7-C8 -55° | 2.82 |

**c1ncc(SC2CCCCC2)[nH]1**

| conformer | shape | ΔE (kcal/mol) |
| --- | --- | --- |
| 1 | C3-C4-S5-C6 -89°; C4-S5-C6-C7 68°; S5 on C6 equatorial | 0.00 |
| 2 | C3-C4-S5-C6 -85°; C4-S5-C6-C7 -55°; S5 on C6 equatorial | 0.34 |
| 3 | C3-C4-S5-C6 -95°; C4-S5-C6-C7 -174°; S5 on C6 equatorial | 0.35 |